Computed electron affinities of radicals (isolated molecules, 298.15 K, from a machine-learned potential, ±2 kJ/mol)

| radical | anion | electron affinity (kJ/mol) |
| --- | --- | --- |
| N[CH]C(=O)c1cccc(S)c1 | N[CH-]C(=O)c1cccc(S)c1 | 145 |
| [NH]CC(=O)c1cccc(S)c1 | [NH-]CC(=O)c1cccc(S)c1 | 159 |
| NCC(=O)c1cccc([S])c1 | NCC(=O)c1cccc([S-])c1 | 262 |